Bond strengths, computed (isolated molecules, 298.15 K, some bonds left out, machine-learned potential, ±0.5 kcal/mol)

**CC(CC=O)c1ccncc1**

| bond | radicals formed | bond dissociation enthalpy (kcal/mol) |
| --- | --- | --- |
| C-H | CC(CC=O)c1[c]cncc1 + hydrogen atom, [H] | 112.2 |
| C-H | CC(CC=O)c1c[c]ncc1 + hydrogen atom, [H] | 107.2 |
| C-H | [CH2]C(CC=O)c1ccncc1 + hydrogen atom, [H] | 101.7 |
| C-C | C[CH]CC=O + [c]1ccncc1 | 100.7 |
| C-H | CC([CH]C=O)c1ccncc1 + hydrogen atom, [H] | 91.0 |
| C-H | CC(C[C]=O)c1ccncc1 + hydrogen atom, [H] | 89.3 |
| C-H | C[C](CC=O)c1ccncc1 + hydrogen atom, [H] | 87.5 |
| C-C | [CH2]C(C)c1ccncc1 + formyl radical, [CH]=O | 83.5 |
| C-C | methyl radical, [CH3] + O=CC[CH]c1ccncc1 | 77.7 |
| C-C | C[CH]c1ccncc1 + [CH2]C=O | 70.0 |

**NC(C(=O)OC[N+](=O)[O-])C1CC1**

| bond | radicals formed | bond dissociation enthalpy (kcal/mol) |
| --- | --- | --- |
| C-H | NC(C(=O)OC[N+](=O)[O-])C1[CH]C1 + hydrogen atom, [H] | 108.9 |
| C-H | NC([C]1CC1)C(=O)OC[N+](=O)[O-] + hydrogen atom, [H] | 108.1 |
| N-H | [NH]C(C(=O)OC[N+](=O)[O-])C1CC1 + hydrogen atom, [H] | 101.8 |
| C-H | NC(C(=O)O[CH][N+](=O)[O-])C1CC1 + hydrogen atom, [H] | 99.7 |
| C-O | NC([C]=O)C1CC1 + [O]C[N+](=O)[O-] | 99.0 |
| C-C | N[CH]C1CC1 + O=[C]OC[N+](=O)[O-] | 89.3 |
| C-C | N[CH]C(=O)OC[N+](=O)[O-] + [CH]1CC1 | 78.4 |
| C-H | N[C](C(=O)OC[N+](=O)[O-])C1CC1 + hydrogen atom, [H] | 76.9 |
| C-N | amino radical, [NH2] + O=C([CH]C1CC1)OC[N+](=O)[O-] | 76.1 |
| C-N | [CH2]OC(=O)C(N)C1CC1 + O=[N+][O-] | 59.1 |

**CC(C)(C)CC(Br)c1ccc(Cl)cc1**

| bond | radicals formed | bond dissociation enthalpy (kcal/mol) |
| --- | --- | --- |
| C-H | CC(C)(C)CC(Br)c1c[c]c(Cl)cc1 + hydrogen atom, [H] | 114.5 |
| C-H | CC(C)(C)CC(Br)c1[c]cc(Cl)cc1 + hydrogen atom, [H] | 113.1 |
| C-H | [CH2]C(C)(C)CC(Br)c1ccc(Cl)cc1 + hydrogen atom, [H] | 101.7 |
| C-C | CC(C)(C)C[CH]Br + Clc1cc[c]cc1 | 100.7 |
| C-Cl | CC(C)(C)CC(Br)c1cc[c]cc1 + chlorine atom, [Cl] | 97.1 |
| C-H | CC(C)(C)[CH]C(Br)c1ccc(Cl)cc1 + hydrogen atom, [H] | 96.1 |
| C-H | CC(C)(C)C[C](Br)c1ccc(Cl)cc1 + hydrogen atom, [H] | 86.5 |
| C-C | methyl radical, [CH3] + C[C](C)CC(Br)c1ccc(Cl)cc1 | 84.8 |
| C-C | tert-butyl radical, C[C](C)C + [CH2]C(Br)c1ccc(Cl)cc1 | 83.8 |
| C-C | [CH2]C(C)(C)C + Clc1ccc([CH]Br)cc1 | 77.3 |
| C-Br | CC(C)(C)C[CH]c1ccc(Cl)cc1 + bromine atom, [Br] | 57.0 |

**O=S(=O)(OCS)c1ccccc1**

| bond | radicals formed | bond dissociation enthalpy (kcal/mol) |
| --- | --- | --- |
| C-H | O=S(=O)(OCS)c1[c]cccc1 + hydrogen atom, [H] | 114.6 |
| C-H | O=S(=O)(OCS)c1c[c]ccc1 + hydrogen atom, [H] | 113.4 |
| C-H | O=S(=O)(OCS)c1cc[c]cc1 + hydrogen atom, [H] | 113.2 |
| C-H | O=S(=O)(O[CH]S)c1ccccc1 + hydrogen atom, [H] | 95.7 |
| C-S | O=[S](=O)OCS + phenyl radical, [c]1ccccc1 | 88.4 |
| S-H | O=S(=O)(OC[S])c1ccccc1 + hydrogen atom, [H] | 87.0 |
| C-O | [O]S(=O)(=O)c1ccccc1 + [CH2]S | 81.1 |
| O-S | O=[S](=O)c1ccccc1 + [O]CS | 78.2 |
| C-S | [CH2]OS(=O)(=O)c1ccccc1 + sulfanyl radical, [SH] | 74.3 |

**CC(=O)CC(Cl)CF**

| bond | radicals formed | bond dissociation enthalpy (kcal/mol) |
| --- | --- | --- |
| C-F | [CH2]C(Cl)CC(C)=O + fluorine atom, [F] | 111.9 |
| C-H | CC(=O)CC(Cl)[CH]F + hydrogen atom, [H] | 99.2 |
| C-H | CC(=O)C[C](Cl)CF + hydrogen atom, [H] | 97.1 |
| C-H | [CH2]C(=O)CC(Cl)CF + hydrogen atom, [H] | 96.4 |
| C-H | CC(=O)[CH]C(Cl)CF + hydrogen atom, [H] | 93.8 |
| C-C | CC(=O)C[CH]Cl + [CH2]F | 90.1 |
| C-C | methyl radical, [CH3] + O=[C]CC(Cl)CF | 85.9 |
| C-Cl | CC(=O)C[CH]CF + chlorine atom, [Cl] | 84.4 |
| C-C | acetyl radical, C[C]=O + [CH2]C(Cl)CF | 84.2 |
| C-C | [CH2]C(C)=O + FC[CH]Cl | 83.2 |

**O=CC1CN(C2CC2)CCO1**

| bond | radicals formed | bond dissociation enthalpy (kcal/mol) |
| --- | --- | --- |
| C-H | O=CC1CN(C2[CH]C2)CCO1 + hydrogen atom, [H] | 109.6 |
| C-H | O=CC1CN([C]2CC2)CCO1 + hydrogen atom, [H] | 100.3 |
| C-H | O=CC1CN(C2CC2)C[CH]O1 + hydrogen atom, [H] | 96.8 |
| C-H | O=CC1CN(C2CC2)[CH]CO1 + hydrogen atom, [H] | 96.2 |
| C-H | O=CC1[CH]N(C2CC2)CCO1 + hydrogen atom, [H] | 93.3 |
| C-N | O=CC1C[N]CCO1 + [CH]1CC1 | 92.3 |
| C-H | O=[C]C1CN(C2CC2)CCO1 + hydrogen atom, [H] | 89.6 |
| C-C | formyl radical, [CH]=O + [CH]1CN(C2CC2)CCO1 | 80.6 |